Proton affinities of CN(C)C(OC(=O)c1nnno1)C(=O)O (computed, isolated molecules, 298.15 K, ±3 kJ/mol)

ion formed	atom	proton affinity (kJ/mol)
C[NH+](C)C(OC(=O)c1nnno1)C(=O)O	N	885
CN(C)C(OC(=O)c1[nH+]nno1)C(=O)O	N	829
CN(C)C(OC(=O)c1nnno1)C(O)=[OH+]	O	811
CN(C)C(OC(=O)c1n[nH+]no1)C(=O)O	N	769
CN(C)C(OC(=O)c1nn[nH+]o1)C(=O)O	N	726